**Reaction thermochemistry, calculated (gas phase, 298.15 K, from a machine-learned potential, ±2 kJ/mol)**

reaction: type | heat of reaction (kJ/mol) | Gibbs energy of reaction (kJ/mol) | log10 K
O=CC1CCC=C1CF + hydrogen cyanide (C#N) = N#CC(O)C1CCC=C1CF: addition of hydrogen cyanide to the carbonyl group | -65 | -14 | 2.4
O=[N+]([O-])C1=CCCC1 + hydrogen ([H][H]) = nitrocyclopentane (O=[N+]([O-])C1CCCC1): hydrogenation of the C=C bond | -121 | -84 | 14.7